Conformers, calculated (isolated molecules, atoms numbered as in the SMILES, hydrogens last, from a machine-learned potential, ±0.004 eV):

C=C[C@H](COC)OC(=O)CCC#N

{"conformer": "1", "shape": "C1-C2-C3-C4 -127°; C2-C3-C4-O5 174°; C3-C4-O5-C6 177°; C2-C3-O7-C8 -89°; C3-O7-C8-O9 0°", "energy_above_the_lowest_ev": 0.000}
{"conformer": "2", "shape": "C1-C2-C3-C4 117°; C2-C3-C4-O5 -179°; C3-C4-O5-C6 -79°; C2-C3-O7-C8 -142°; C3-O7-C8-O9 8°", "energy_above_the_lowest_ev": 0.012}
{"conformer": "3", "shape": "C1-C2-C3-C4 -116°; C2-C3-C4-O5 -54°; C3-C4-O5-C6 -179°; C2-C3-O7-C8 -157°; C3-O7-C8-O9 0°", "energy_above_the_lowest_ev": 0.018}
{"conformer": "4", "shape": "C1-C2-C3-C4 -118°; C2-C3-C4-O5 177°; C3-C4-O5-C6 170°; C2-C3-O7-C8 -134°; C3-O7-C8-O9 12°", "energy_above_the_lowest_ev": 0.036}
{"conformer": "5", "shape": "C1-C2-C3-C4 -11°; C2-C3-C4-O5 -176°; C3-C4-O5-C6 -80°; C2-C3-O7-C8 -139°; C3-O7-C8-O9 10°", "energy_above_the_lowest_ev": 0.042}

C=C[C@H](COC)OC(=O)CCF

{"conformer": "1", "shape": "C1-C2-C3-C4 116°; C2-C3-C4-O5 169°; C3-C4-O5-C6 177°; C2-C3-O7-C8 -88°; C3-O7-C8-O9 -1°", "energy_above_the_lowest_ev": 0.000}
{"conformer": "2", "shape": "C1-C2-C3-C4 -112°; C2-C3-C4-O5 -176°; C3-C4-O5-C6 -78°; C2-C3-O7-C8 -142°; C3-O7-C8-O9 6°", "energy_above_the_lowest_ev": 0.002}
{"conformer": "3", "shape": "C1-C2-C3-C4 -113°; C2-C3-C4-O5 -174°; C3-C4-O5-C6 -77°; C2-C3-O7-C8 -139°; C3-O7-C8-O9 6°", "energy_above_the_lowest_ev": 0.021}
{"conformer": "4", "shape": "C1-C2-C3-C4 -117°; C2-C3-C4-O5 -55°; C3-C4-O5-C6 -180°; C2-C3-O7-C8 -156°; C3-O7-C8-O9 0°", "energy_above_the_lowest_ev": 0.026}
{"conformer": "5", "shape": "C1-C2-C3-C4 -126°; C2-C3-C4-O5 173°; C3-C4-O5-C6 178°; C2-C3-O7-C8 -87°; C3-O7-C8-O9 -1°", "energy_above_the_lowest_ev": 0.039}

C=C[C@H](COC)OC(=O)CCc1ccccc1

{"conformer": "1", "shape": "C1-C2-C3-C4 -115°; C2-C3-C4-O5 -52°; C3-C4-O5-C6 178°; C2-C3-O7-C8 -154°; C3-O7-C8-O9 -2°", "energy_above_the_lowest_ev": 0.000}
{"conformer": "2", "shape": "C1-C2-C3-C4 126°; C2-C3-C4-O5 -55°; C3-C4-O5-C6 -173°; C2-C3-O7-C8 -154°; C3-O7-C8-O9 3°", "energy_above_the_lowest_ev": 0.027}
{"conformer": "3", "shape": "C1-C2-C3-C4 -116°; C2-C3-C4-O5 -175°; C3-C4-O5-C6 -78°; C2-C3-O7-C8 -139°; C3-O7-C8-O9 3°", "energy_above_the_lowest_ev": 0.040}
{"conformer": "4", "shape": "C1-C2-C3-C4 -118°; C2-C3-C4-O5 -54°; C3-C4-O5-C6 -177°; C2-C3-O7-C8 -154°; C3-O7-C8-O9 -3°", "energy_above_the_lowest_ev": 0.045}
{"conformer": "5", "shape": "C1-C2-C3-C4 125°; C2-C3-C4-O5 69°; C3-C4-O5-C6 87°; C2-C3-O7-C8 -156°; C3-O7-C8-O9 1°", "energy_above_the_lowest_ev": 0.063}

C=C[C@H](COC)OC(=O)COC(F)(F)F

{"conformer": "1", "shape": "C1-C2-C3-C4 -114°; C2-C3-C4-O5 -176°; C3-C4-O5-C6 -78°; C2-C3-O7-C8 -142°; C3-O7-C8-O9 7°", "energy_above_the_lowest_ev": 0.000}
{"conformer": "2", "shape": "C1-C2-C3-C4 118°; C2-C3-C4-O5 173°; C3-C4-O5-C6 175°; C2-C3-O7-C8 -122°; C3-O7-C8-O9 6°", "energy_above_the_lowest_ev": 0.000}
{"conformer": "3", "shape": "C1-C2-C3-C4 -131°; C2-C3-C4-O5 64°; C3-C4-O5-C6 -180°; C2-C3-O7-C8 -84°; C3-O7-C8-O9 -6°", "energy_above_the_lowest_ev": 0.033}
{"conformer": "4", "shape": "C1-C2-C3-C4 -11°; C2-C3-C4-O5 -174°; C3-C4-O5-C6 -81°; C2-C3-O7-C8 -141°; C3-O7-C8-O9 13°", "energy_above_the_lowest_ev": 0.034}
{"conformer": "5", "shape": "C1-C2-C3-C4 -118°; C2-C3-C4-O5 67°; C3-C4-O5-C6 180°; C2-C3-O7-C8 -153°; C3-O7-C8-O9 -1°", "energy_above_the_lowest_ev": 0.036}

C=C[C@H](COC)OC(=O)COc1ccccc1

{"conformer": "1", "shape": "C1-C2-C3-C4 -130°; C2-C3-C4-O5 -44°; C3-C4-O5-C6 -75°; C2-C3-O7-C8 -82°; C3-O7-C8-O9 -7°", "energy_above_the_lowest_ev": 0.000}
{"conformer": "2", "shape": "C1-C2-C3-C4 -127°; C2-C3-C4-O5 -51°; C3-C4-O5-C6 -177°; C2-C3-O7-C8 -84°; C3-O7-C8-O9 -7°", "energy_above_the_lowest_ev": 0.023}
{"conformer": "3", "shape": "C1-C2-C3-C4 125°; C2-C3-C4-O5 69°; C3-C4-O5-C6 86°; C2-C3-O7-C8 -153°; C3-O7-C8-O9 0°", "energy_above_the_lowest_ev": 0.064}
{"conformer": "4", "shape": "C1-C2-C3-C4 -116°; C2-C3-C4-O5 -55°; C3-C4-O5-C6 -179°; C2-C3-O7-C8 -157°; C3-O7-C8-O9 0°", "energy_above_the_lowest_ev": 0.075}
{"conformer": "5", "shape": "C1-C2-C3-C4 115°; C2-C3-C4-O5 169°; C3-C4-O5-C6 176°; C2-C3-O7-C8 -94°; C3-O7-C8-O9 4°", "energy_above_the_lowest_ev": 0.077}

C=C[C@H](COC)OC(=O)C[N+](=O)[O-]

{"conformer": "1", "shape": "C1-C2-C3-C4 -126°; C2-C3-C4-O5 174°; C3-C4-O5-C6 174°; C2-C3-O7-C8 -90°; C3-O7-C8-O9 -2°", "energy_above_the_lowest_ev": 0.000}
{"conformer": "2", "shape": "C1-C2-C3-C4 116°; C2-C3-C4-O5 -178°; C3-C4-O5-C6 -79°; C2-C3-O7-C8 -142°; C3-O7-C8-O9 10°", "energy_above_the_lowest_ev": 0.002}
{"conformer": "3", "shape": "C1-C2-C3-C4 -118°; C2-C3-C4-O5 -55°; C3-C4-O5-C6 -179°; C2-C3-O7-C8 -157°; C3-O7-C8-O9 0°", "energy_above_the_lowest_ev": 0.016}
{"conformer": "4", "shape": "C1-C2-C3-C4 122°; C2-C3-C4-O5 62°; C3-C4-O5-C6 178°; C2-C3-O7-C8 -153°; C3-O7-C8-O9 -2°", "energy_above_the_lowest_ev": 0.038}